One bond to hydrogen stretched or pressed: calculated positions (bohr) and forces (hartree/bohr, ±0.00018); atoms in the order of the SMILES, hydrogens last

| molecule | bond | relaxed length (bohr) | length (bohr) | force on H, away from its neighbour (hartree/bohr) | energy above the relaxed shape (hartree) |
| --- | --- | --- | --- | --- | --- |
| COc1ccc(/C=C/C=C=O)cc1 | C9–H21 | 2.043 | 1.879 | 0.0763 | 0.0057 |
| CC(=O)N[C@H](C[Si](C)(C)C)OC(C)=O | C6–H21 | 2.064 | 2.271 | -0.0512 | 0.0059 |
| CN(C)c1ccc(C2CC2)cc1 | C11–H26 | 2.047 | 2.252 | -0.0538 | 0.0061 |

## COc1ccc(/C=C/C=C=O)cc1

atom x y z Fx Fy Fz
C1 3.461 7.596 1.550 0.0000 0.0000 0.0001
O2 2.294 5.659 2.973 0.0002 0.0002 -0.0001
C3 1.487 3.595 1.675 0.0000 -0.0001 -0.0002
C4 0.350 1.700 3.125 0.0000 0.0003 0.0000
C5 -0.538 -0.472 1.991 -0.0002 -0.0004 -0.0002
C6 -0.327 -0.845 -0.629 0.0000 -0.0001 0.0003
C7 -1.236 -3.109 -1.924 -0.0003 -0.0008 0.0001
C8 -2.345 -5.122 -0.844 0.0001 0.0008 0.0018
C9 -3.201 -7.306 -2.267 -0.0083 0.0028 0.0721
C10 -4.291 -9.274 -1.185 -0.0007 -0.0009 0.0022
O11 -5.250 -11.005 -0.236 0.0005 0.0009 -0.0004
C12 0.812 1.066 -2.034 0.0000 0.0000 -0.0003
C13 1.720 3.274 -0.920 0.0002 0.0006 0.0001
H14 5.160 6.907 0.605 -0.0003 0.0001 0.0001
H15 2.164 8.375 0.147 0.0001 -0.0001 0.0001
H16 3.971 9.058 2.894 0.0000 -0.0001 -0.0001
H17 0.183 1.984 5.140 0.0000 -0.0001 0.0001
H18 -1.412 -1.899 3.164 0.0001 0.0001 0.0000
H19 -0.968 -3.128 -3.957 0.0000 0.0001 -0.0001
H20 -2.641 -5.174 1.180 0.0001 0.0002 0.0001
H21 -2.997 -7.402 -4.132 0.0086 -0.0032 -0.0757
H22 1.001 0.835 -4.058 0.0000 -0.0001 0.0000
H23 2.586 4.702 -2.091 -0.0001 -0.0003 0.0002

## CC(=O)N[C@H](C[Si](C)(C)C)OC(C)=O

atom x y z Fx Fy Fz
C1 -6.232 -1.909 -1.721 -0.0003 -0.0001 0.0000
C2 -3.458 -1.791 -2.357 0.0002 -0.0004 -0.0006
O3 -2.452 -3.302 -3.770 0.0000 0.0004 0.0004
N4 -2.173 0.139 -1.223 0.0006 0.0000 -0.0003
C5 0.410 0.681 -1.793 -0.0012 0.0020 0.0015
C6 2.041 1.036 0.531 -0.0156 0.0352 0.0248
Si7 2.224 -1.837 2.645 -0.0006 0.0016 0.0016
C8 -0.712 -2.162 4.583 0.0002 -0.0002 0.0001
C9 2.697 -4.709 0.658 0.0002 -0.0002 -0.0002
C10 4.978 -1.346 4.801 -0.0002 0.0002 -0.0001
O11 0.621 2.829 -3.510 0.0001 -0.0004 -0.0002
C12 -0.427 5.015 -2.787 -0.0002 0.0002 0.0003
C13 0.020 7.042 -4.714 0.0005 0.0000 -0.0001
O14 -1.597 5.302 -0.844 -0.0005 0.0003 -0.0005
H15 -7.286 -0.967 -3.219 0.0001 -0.0001 0.0001
H16 -6.816 -3.875 -1.665 0.0001 0.0002 0.0001
H17 -6.671 -0.991 0.066 -0.0001 0.0000 0.0000
H18 -3.109 1.411 -0.167 0.0001 0.0000 0.0001
H19 1.086 -0.877 -2.945 0.0003 -0.0001 0.0001
H20 3.956 1.484 -0.099 0.0000 0.0016 0.0006
H21 1.301 2.814 1.734 0.0169 -0.0400 -0.0271
H22 -1.151 -0.405 5.569 0.0001 0.0000 0.0000
H23 -0.475 -3.637 6.006 -0.0001 0.0001 -0.0002
H24 -2.335 -2.662 3.418 -0.0001 -0.0001 0.0001
H25 2.889 -6.391 1.837 -0.0002 0.0003 -0.0001
H26 1.114 -5.008 -0.631 0.0000 -0.0001 0.0001
H27 4.411 -4.550 -0.479 0.0001 0.0000 -0.0001
H28 4.760 0.383 5.906 -0.0001 -0.0002 -0.0003
H29 5.169 -2.914 6.126 0.0000 -0.0001 -0.0001
H30 6.738 -1.198 3.739 0.0001 0.0000 0.0001
H31 -0.815 6.477 -6.506 -0.0001 0.0001 -0.0001
H32 2.040 7.281 -5.018 -0.0003 -0.0001 0.0001
H33 -0.815 8.795 -4.064 -0.0001 0.0002 0.0000

## CN(C)c1ccc(C2CC2)cc1

atom x y z Fx Fy Fz
C1 -1.919 -3.379 5.444 -0.0004 0.0001 -0.0002
N2 0.218 -3.543 3.742 0.0003 -0.0001 -0.0002
C3 2.596 -4.188 4.930 0.0002 0.0004 0.0003
C4 0.303 -1.819 1.751 -0.0010 0.0004 -0.0002
C5 -1.878 -0.547 0.933 0.0003 -0.0003 0.0005
C6 -1.802 1.097 -1.106 0.0002 -0.0003 -0.0001
C7 0.430 1.577 -2.423 0.0027 0.0006 -0.0015
C8 0.550 3.324 -4.613 -0.0001 0.0000 -0.0004
C9 -1.074 5.663 -4.700 -0.0001 0.0000 0.0002
C10 -1.626 3.500 -6.444 0.0003 0.0002 -0.0001
C11 2.597 0.339 -1.588 0.0421 0.0081 -0.0233
C12 2.556 -1.312 0.452 0.0025 -0.0002 -0.0004
H13 -3.673 -3.789 4.451 0.0001 0.0000 0.0000
H14 -2.097 -1.515 6.334 0.0001 0.0001 0.0000
H15 -1.699 -4.792 6.916 0.0001 -0.0001 0.0000
H16 3.841 -5.134 3.595 0.0001 -0.0001 -0.0002
H17 3.591 -2.532 5.687 -0.0002 -0.0003 -0.0001
H18 2.230 -5.498 6.469 0.0000 0.0001 -0.0001
H19 -3.660 -0.835 1.880 -0.0001 0.0000 0.0001
H20 -3.541 2.021 -1.664 0.0002 0.0002 -0.0001
H21 2.415 3.506 -5.430 -0.0003 -0.0001 0.0003
H22 -2.331 5.966 -3.121 0.0000 0.0000 -0.0001
H23 -0.263 7.357 -5.495 0.0000 0.0000 0.0000
H24 -3.254 2.338 -6.041 -0.0002 0.0000 0.0000
H25 -1.191 3.724 -8.425 0.0000 0.0000 0.0002
H26 4.551 0.705 -2.646 -0.0467 -0.0086 0.0252
H27 4.299 -2.206 1.014 0.0000 0.0000 0.0001